Geometry, computed (gas phase, Å, at the energy minimum)

**CC(C)[C@@H](N)C(=O)OCN(C)C, C8H18N2O2**

30
CC(C)[C@@H](N)C(=O)OCN(C)C
H -0.266 -2.684 -1.642
H 2.670 0.919 -1.098
O 1.502 0.074 0.392
H 0.560 -2.102 1.074
H -1.504 -2.173 2.386
N -0.129 -2.976 -0.682
H 3.129 1.255 0.604
H 0.709 -3.543 -0.687
H 0.793 3.893 1.060
H 0.339 2.248 1.544
O 1.201 -0.712 -1.705
H -0.310 1.839 -0.863
H -2.406 -1.723 -1.225
C -2.077 -0.803 -0.741
C 0.991 -0.772 -0.518
H -2.967 -0.237 -0.466
C 2.313 1.190 -0.110
C -2.047 -2.010 1.455
H -2.235 -2.978 0.994
H 0.211 3.483 -1.259
C 1.152 2.869 1.146
H 0.930 2.101 -2.102
C 0.083 -1.798 0.141
N 1.614 2.416 -0.154
H -1.514 -0.217 -1.469
C 0.553 2.456 -1.146
H -3.005 -1.550 1.698
C -1.256 -1.124 0.503
H 1.979 2.850 1.854
H -1.010 -0.190 1.015

Rotational constants (GHz): 1.425, 0.565, 0.508

**CC(C)[C@@H](N)C(=O)OC[N+](=O)[O-], C6H12N2O4**

24
CC(C)[C@@H](N)C(=O)OC[N+](=O)[O-]
N -2.985 -0.268 1.361
C 1.215 0.295 0.376
C 0.523 0.354 -1.002
N 1.229 -0.442 -1.985
H 0.570 0.832 1.075
H 3.057 0.957 1.281
O -1.413 -1.101 -1.180
C 2.564 0.996 0.310
O -1.937 -0.589 1.882
C -2.947 0.574 0.103
H 3.206 0.511 -0.424
H 2.454 2.044 0.028
H 0.876 -0.248 -2.912
H -3.505 1.473 0.334
H 1.778 -1.140 1.877
H 1.054 -1.424 -1.817
H 0.524 1.396 -1.327
H -3.430 -0.032 -0.657
C -0.923 -0.061 -0.842
O -4.106 -0.552 1.743
H 2.061 -1.692 0.232
C 1.369 -1.140 0.867
O -1.648 0.924 -0.219
H 0.416 -1.669 0.896

Rotational constants (GHz): 1.709, 0.563, 0.505